Computed enthalpies of isomers of C4H5FO2 (gas phase, 298.15 K, machine-learned potential, ±0.17 kcal/mol)

{"isomer": "O=C/C=C/[C@@H](O)F", "delta_h_relative_to_the_lowest_isomer_listed_kcal_per_mol": 0.0}
{"isomer": "O=C/C=C\\[C@@H](O)F", "delta_h_relative_to_the_lowest_isomer_listed_kcal_per_mol": 2.3}